# Calculated bond strengths (gas phase, 298.15 K, ±0.6 kcal/mol)

## CSCC(=O)Nc1cccc(SC)c1

bond: radicals formed | bond dissociation enthalpy (kcal/mol)
C-H: CSCC(=O)Nc1[c]ccc(SC)c1 + hydrogen atom, [H] | 114.1
C-H: CSCC(=O)Nc1cc[c]c(SC)c1 + hydrogen atom, [H] | 113.7
C-H: CSCC(=O)Nc1c[c]cc(SC)c1 + hydrogen atom, [H] | 112.8
C-N: CSCC([NH])=O + CSc1c[c]ccc1 | 112.7
C-H: CSCC(=O)Nc1[c]c(SC)ccc1 + hydrogen atom, [H] | 112.2
N-H: CSCC(=O)[N]c1cccc(SC)c1 + hydrogen atom, [H] | 99.2
C-H: [CH2]SCC(=O)Nc1cccc(SC)c1 + hydrogen atom, [H] | 95.1
C-H: [CH2]Sc1cccc(NC(=O)CSC)c1 + hydrogen atom, [H] | 94.5
C-H: CS[CH]C(=O)Nc1cccc(SC)c1 + hydrogen atom, [H] | 89.4
C-S: CSCC(=O)Nc1c[c]ccc1 + C[S] | 87.1
C-N: CSC[C]=O + CSc1cccc([NH])c1 | 86.1
C-C: [CH2]SC + CSc1cccc(N[C]=O)c1 | 81.7
C-S: methyl radical, [CH3] + CSc1cccc(NC(=O)C[S])c1 | 74.8
C-S: C[S] + [CH2]C(=O)Nc1cccc(SC)c1 | 70.9
C-S: CSCC(=O)Nc1cccc([S])c1 + methyl radical, [CH3] | 68.1

## CSc1cccc(NC(=O)CBr)c1

C-H: CSc1cc[c]c(NC(=O)CBr)c1 + hydrogen atom, [H] | 114.1
C-H: CSc1[c]ccc(NC(=O)CBr)c1 + hydrogen atom, [H] | 113.7
C-N: CSc1c[c]ccc1 + [NH]C(=O)CBr | 113.0
C-H: CSc1c[c]cc(NC(=O)CBr)c1 + hydrogen atom, [H] | 112.9
C-H: CSc1[c]c(NC(=O)CBr)ccc1 + hydrogen atom, [H] | 112.2
N-H: CSc1cccc([N]C(=O)CBr)c1 + hydrogen atom, [H] | 97.1
C-H: [CH2]Sc1cccc(NC(=O)CBr)c1 + hydrogen atom, [H] | 94.5
C-H: CSc1cccc(NC(=O)[CH]Br)c1 + hydrogen atom, [H] | 93.9
C-S: C[S] + O=C(CBr)Nc1c[c]ccc1 | 87.1
C-C: CSc1cccc(N[C]=O)c1 + [CH2]Br | 86.3
C-N: CSc1cccc([NH])c1 + O=[C]CBr | 84.7
C-S: methyl radical, [CH3] + O=C(CBr)Nc1cccc([S])c1 | 68.4
C-Br: [CH2]C(=O)Nc1cccc(SC)c1 + bromine atom, [Br] | 65.8

## CSc1cccc(NC(=O)CC#N)c1

C-C: [CH2]C(=O)Nc1cccc(SC)c1 + [C]#N | 115.5
C-H: CSc1cc[c]c(NC(=O)CC#N)c1 + hydrogen atom, [H] | 114.3
C-N: CSc1c[c]ccc1 + N#CCC([NH])=O | 113.7
C-H: CSc1[c]ccc(NC(=O)CC#N)c1 + hydrogen atom, [H] | 113.7
C-H: CSc1c[c]cc(NC(=O)CC#N)c1 + hydrogen atom, [H] | 113.0
C-H: CSc1[c]c(NC(=O)CC#N)ccc1 + hydrogen atom, [H] | 112.3
N-H: CSc1cccc([N]C(=O)CC#N)c1 + hydrogen atom, [H] | 97.5
C-H: [CH2]Sc1cccc(NC(=O)CC#N)c1 + hydrogen atom, [H] | 94.5
C-H: CSc1cccc(NC(=O)[CH]C#N)c1 + hydrogen atom, [H] | 91.0
C-N: CSc1cccc([NH])c1 + N#CC[C]=O | 87.5
C-S: C[S] + N#CCC(=O)Nc1c[c]ccc1 | 87.1
C-C: CSc1cccc(N[C]=O)c1 + [CH2]C#N | 79.7
C-S: methyl radical, [CH3] + N#CCC(=O)Nc1cccc([S])c1 | 68.6

## CSc1cccc(NC(=O)CC(=O)O)c1

C-H: CSc1cc[c]c(NC(=O)CC(=O)O)c1 + hydrogen atom, [H] | 114.2
C-H: CSc1[c]ccc(NC(=O)CC(=O)O)c1 + hydrogen atom, [H] | 113.6
C-N: CSc1c[c]ccc1 + [NH]C(=O)CC(=O)O | 113.5
C-H: CSc1c[c]cc(NC(=O)CC(=O)O)c1 + hydrogen atom, [H] | 112.8
C-H: CSc1[c]c(NC(=O)CC(=O)O)ccc1 + hydrogen atom, [H] | 112.1
O-H: CSc1cccc(NC(=O)CC([O])=O)c1 + hydrogen atom, [H] | 112.0
C-O: CSc1cccc(NC(=O)C[C]=O)c1 + hydroxyl radical, [OH] | 110.6
N-H: CSc1cccc([N]C(=O)CC(=O)O)c1 + hydrogen atom, [H] | 99.6
C-H: [CH2]Sc1cccc(NC(=O)CC(=O)O)c1 + hydrogen atom, [H] | 94.4
C-H: CSc1cccc(NC(=O)[CH]C(=O)O)c1 + hydrogen atom, [H] | 92.2
C-C: [CH2]C(=O)Nc1cccc(SC)c1 + O=[C]O | 89.3
C-N: CSc1cccc([NH])c1 + O=[C]CC(=O)O | 87.5
C-S: C[S] + O=C(O)CC(=O)Nc1c[c]ccc1 | 87.0
C-C: CSc1cccc(N[C]=O)c1 + [CH2]C(=O)O | 84.2
C-S: methyl radical, [CH3] + O=C(O)CC(=O)Nc1cccc([S])c1 | 68.1